# Conformers, computed (gas phase, atoms numbered as in the SMILES, hydrogens last, ±0.1 kcal/mol)

## CP(C)[C@@H](O)[C@@H](OC[C@H](c1ncno1)[N+](=O)[O-])B(O)OB(O)O

| conformer | shape | relative energy (kcal/mol) |
| --- | --- | --- |
| 1 | C1-P2-C4-O5 83°; P2-C4-O5-H31 51°; P2-C4-C6-O7 -46°; C4-C6-O7-C8 -155°; C6-O7-C8-C9 -156°; hydrogen bond O19-H···O23 1.96 Å; hydrogen bond O22-H···O16 1.95 Å | 0.00 |
| 2 | C1-P2-C4-O5 -41°; P2-C4-O5-H31 -156°; P2-C4-C6-O7 -57°; C4-C6-O7-C8 -74°; C6-O7-C8-C9 -170° | 5.31 |
| 3 | C1-P2-C4-O5 76°; P2-C4-O5-H31 -180°; P2-C4-C6-O7 177°; C4-C6-O7-C8 -93°; C6-O7-C8-C9 176°; hydrogen bond O19-H···O7 2.19 Å; hydrogen bond O23-H···O19 2.06 Å | 6.49 |
| 4 | C1-P2-C4-O5 -33°; P2-C4-O5-H31 -164°; P2-C4-C6-O7 158°; C4-C6-O7-C8 -81°; C6-O7-C8-C9 168°; hydrogen bond O19-H···O22 1.99 Å | 10.26 |
| 5 | C1-P2-C4-O5 -43°; P2-C4-O5-H31 -163°; P2-C4-C6-O7 -62°; C4-C6-O7-C8 -80°; C6-O7-C8-C9 -143° | 11.64 |

## CP(C)[C@@H](O)[C@H](OC[C@@H](c1ncno1)[N+](=O)[O-])B(O)OB(O)O

| conformer | shape | relative energy (kcal/mol) |
| --- | --- | --- |
| 1 | C1-P2-C4-O5 -57°; P2-C4-O5-H31 -179°; P2-C4-C6-O7 168°; C4-C6-O7-C8 158°; C6-O7-C8-C9 173°; hydrogen bond O22-H···O19 2.00 Å | 0.00 |
| 2 | C1-P2-C4-O5 67°; P2-C4-O5-H31 72°; P2-C4-C6-O7 -79°; C4-C6-O7-C8 74°; C6-O7-C8-C9 -173°; hydrogen bond O5-H···N11 2.07 Å; hydrogen bond O19-H···O22 1.97 Å | 1.67 |
| 3 | C1-P2-C4-O5 75°; P2-C4-O5-H31 59°; P2-C4-C6-O7 -43°; C4-C6-O7-C8 180°; C6-O7-C8-C9 -130°; hydrogen bond O23-H···O5 1.89 Å | 3.72 |
| 4 | C1-P2-C4-O5 57°; P2-C4-O5-H31 -155°; P2-C4-C6-O7 52°; C4-C6-O7-C8 164°; C6-O7-C8-C9 156°; hydrogen bond O19-H···O22 2.07 Å | 6.60 |
| 5 | C1-P2-C4-O5 63°; P2-C4-O5-H31 72°; P2-C4-C6-O7 73°; C4-C6-O7-C8 70°; C6-O7-C8-C9 156°; hydrogen bond O5-H···O20 2.06 Å; hydrogen bond O19-H···O23 2.00 Å | 7.46 |

## CP(C)[C@@H](O)[C@@]1(B(O)O)C[C@@H](OC(F)(F)F)Cc2nncnc21

| conformer | shape | relative energy (kcal/mol) |
| --- | --- | --- |
| 1 | C1-P2-C4-O5 174°; P2-C4-O5-H31 55°; P2-C4-C6-B7 -165°; C4-C6-B7-O8 112°; C6-B7-O8-H32 -178°; hydrogen bond O9-H···N22 2.12 Å | 0.00 |
| 2 | C1-P2-C4-O5 153°; P2-C4-O5-H31 -61°; P2-C4-C6-B7 46°; C4-C6-B7-O8 94°; C6-B7-O8-H32 -179°; hydrogen bond O9-H···N22 1.90 Å | 3.54 |
| 3 | C1-P2-C4-O5 145°; P2-C4-O5-H31 -63°; P2-C4-C6-B7 -64°; C4-C6-B7-O8 138°; C6-B7-O8-H32 179°; hydrogen bond O9-H···O5 1.96 Å | 5.40 |
| 4 | C1-P2-C4-O5 175°; P2-C4-O5-H31 51°; P2-C4-C6-B7 -162°; C4-C6-B7-O8 113°; C6-B7-O8-H32 -177° | 5.81 |
| 5 | C1-P2-C4-O5 -15°; P2-C4-O5-H31 -58°; P2-C4-C6-B7 48°; C4-C6-B7-O8 -136°; C6-B7-O8-H32 -179° | 7.24 |

## CP(C)[C@@H](O)[C@@]1(B(O)O)C[C@H](OC(F)(F)F)Cc2nncnc21

| conformer | shape | relative energy (kcal/mol) |
| --- | --- | --- |
| 1 | C1-P2-C4-O5 64°; P2-C4-O5-H31 50°; P2-C4-C6-B7 -174°; C4-C6-B7-O8 26°; C6-B7-O8-H32 0°; hydrogen bond O8-H···O5 1.85 Å | 0.00 |
| 2 | C1-P2-C4-O5 70°; P2-C4-O5-H31 53°; P2-C4-C6-B7 176°; C4-C6-B7-O8 25°; C6-B7-O8-H32 0°; hydrogen bond O8-H···O5 1.87 Å | 0.62 |
| 3 | C1-P2-C4-O5 64°; P2-C4-O5-H31 -53°; P2-C4-C6-B7 43°; C4-C6-B7-O8 73°; C6-B7-O8-H32 -178°; hydrogen bond O9-H···N22 1.94 Å | 1.08 |
| 4 | C1-P2-C4-O5 -29°; P2-C4-O5-H31 -162°; P2-C4-C6-B7 174°; C4-C6-B7-O8 2°; C6-B7-O8-H32 -177°; hydrogen bond O5-H···O8 2.05 Å | 3.99 |
| 5 | C1-P2-C4-O5 159°; P2-C4-O5-H31 -164°; P2-C4-C6-B7 179°; C4-C6-B7-O8 -175°; C6-B7-O8-H32 179°; hydrogen bond O5-H···O9 2.04 Å | 4.72 |

## CP(C)[C@@H](O)[C@]1(B(O)O)C[C@@H](OC(F)(F)F)Cc2nncnc21

| conformer | shape | relative energy (kcal/mol) |
| --- | --- | --- |
| 1 | C1-P2-C4-O5 -45°; P2-C4-O5-H31 85°; P2-C4-C6-B7 178°; C4-C6-B7-O8 -168°; C6-B7-O8-H32 -177°; hydrogen bond O5-H···N22 1.94 Å; hydrogen bond O9-H···O5 1.86 Å | 0.00 |
| 2 | C1-P2-C4-O5 53°; P2-C4-O5-H31 75°; P2-C4-C6-B7 -51°; C4-C6-B7-O8 117°; C6-B7-O8-H32 -7°; hydrogen bond O5-H···O9 2.03 Å; hydrogen bond O8-H···N22 1.91 Å | 3.65 |
| 3 | C1-P2-C4-O5 37°; P2-C4-O5-H31 78°; P2-C4-C6-B7 -176°; C4-C6-B7-O8 -82°; C6-B7-O8-H32 176°; hydrogen bond O5-H···N22 2.00 Å; hydrogen bond O9-H···N22 2.10 Å | 3.80 |
| 4 | C1-P2-C4-O5 -28°; P2-C4-O5-H31 27°; P2-C4-C6-B7 53°; C4-C6-B7-O8 68°; C6-B7-O8-H32 10°; hydrogen bond O8-H···N22 1.96 Å | 7.49 |
| 5 | C1-P2-C4-O5 72°; P2-C4-O5-H31 -147°; P2-C4-C6-B7 69°; C4-C6-B7-O8 13°; C6-B7-O8-H32 179° | 8.11 |

## CP(C)[C@@H](O)[C@]1(B(O)O)C[C@H](OC(F)(F)F)Cc2nncnc21

| conformer | shape | relative energy (kcal/mol) |
| --- | --- | --- |
| 1 | C1-P2-C4-O5 60°; P2-C4-O5-H31 83°; P2-C4-C6-B7 -179°; C4-C6-B7-O8 10°; C6-B7-O8-H32 9°; hydrogen bond O5-H···N22 1.99 Å; hydrogen bond O8-H···O5 1.85 Å | 0.00 |
| 2 | C1-P2-C4-O5 -36°; P2-C4-O5-H31 -150°; P2-C4-C6-B7 60°; C4-C6-B7-O8 -119°; C6-B7-O8-H32 179°; hydrogen bond O9-H···N22 2.17 Å | 2.68 |
| 3 | C1-P2-C4-O5 -34°; P2-C4-O5-H31 -152°; P2-C4-C6-B7 60°; C4-C6-B7-O8 50°; C6-B7-O8-H32 -179° | 7.21 |